## Computed reaction thermochemistry (isolated molecules, 298.15 K, ±3 kJ/mol)

reaction: type; ΔH (kJ/mol); ΔG (kJ/mol)
NCc1ccncn1 + ClCl = NCc1ccnc(Cl)n1 + Cl: chlorination of the aromatic ring; -126.2; -124.1
NCc1ccncn1 + ClCl = NC(Cl)c1ccncn1 + Cl: chlorination of a saturated carbon; -141.2; -137.7